**Conformers, calculated (isolated molecules, atoms numbered as in the SMILES, hydrogens last, machine-learned potential, ±0.1 kcal/mol)**

O=Cc1cc(-c2ccccc2)on1

conformer,shape,ΔE (kcal/mol)
1,O1-C2-C3-C4 0°; C4-C5-C6-C7 0°,0.00
2,O1-C2-C3-C4 -179°; C4-C5-C6-C7 0°,4.58

C=C(N)CO/C=C/Br

conformer,shape,ΔE (kcal/mol)
1,C1-C2-N3-H11 -21°; C1-C2-C4-O5 140°; C2-C4-O5-C6 -74°; C4-O5-C6-C7 4°,0.00
2,C1-C2-N3-H11 -147°; C1-C2-C4-O5 131°; C2-C4-O5-C6 179°; C4-O5-C6-C7 0°,0.11
3,C1-C2-N3-H11 -149°; C1-C2-C4-O5 130°; C2-C4-O5-C6 -68°; C4-O5-C6-C7 166°,1.02
4,C1-C2-N3-H11 -20°; C1-C2-C4-O5 129°; C2-C4-O5-C6 -68°; C4-O5-C6-C7 -173°,1.04

C=C(N)CO/C=C\Br

conformer,shape,ΔE (kcal/mol)
1,C1-C2-N3-H11 -20°; C1-C2-C4-O5 133°; C2-C4-O5-C6 -69°; C4-O5-C6-C7 155°,0.00
2,C1-C2-N3-H11 -150°; C1-C2-C4-O5 133°; C2-C4-O5-C6 -69°; C4-O5-C6-C7 149°,0.02
3,C1-C2-N3-H11 -147°; C1-C2-C4-O5 134°; C2-C4-O5-C6 174°; C4-O5-C6-C7 -173°,1.10
4,C1-C2-N3-H11 -161°; C1-C2-C4-O5 -137°; C2-C4-O5-C6 63°; C4-O5-C6-C7 175°,1.65

C=C[C@@H](N/C=C/B(O)O)C1CCC1

conformer,shape,ΔE (kcal/mol)
1,C1-C2-C3-N4 130°; C2-C3-N4-C5 -81°; C3-N4-C5-C6 10°; C5-C6-B7-O8 -180°; C6-B7-O8-H21 0°,0.00
2,C1-C2-C3-N4 124°; C2-C3-N4-C5 -64°; C3-N4-C5-C6 -159°; C5-C6-B7-O8 180°; C6-B7-O8-H21 0°,1.03
3,C1-C2-C3-N4 8°; C2-C3-N4-C5 -160°; C3-N4-C5-C6 12°; C5-C6-B7-O8 0°; C6-B7-O8-H21 180°,1.45

C[Si](C)(C)c1ccc(Br)c([Si](C)(C)C)c1

conformer,shape,ΔE (kcal/mol)
1,C1-Si2-C5-C6 0°; C8-C10-Si11-C12 -180°,0.00
2,C1-Si2-C5-C6 179°; C8-C10-Si11-C12 8°,2.60

NCC[C@@H](C=O)[N+](=O)[O-]

conformer,shape,ΔE (kcal/mol)
1,H10-N1-C2-C3 -70°; N1-C2-C3-C4 -36°; C2-C3-C4-C5 -39°; C3-C4-C5-O6 -50°; C3-C4-N7-O8 7°,0.00
2,H10-N1-C2-C3 -74°; N1-C2-C3-C4 -59°; C2-C3-C4-C5 165°; C3-C4-C5-O6 -31°; C3-C4-N7-O8 169°,0.46
3,H10-N1-C2-C3 65°; N1-C2-C3-C4 51°; C2-C3-C4-C5 157°; C3-C4-C5-O6 -31°; C3-C4-N7-O8 -26°,1.08
4,H10-N1-C2-C3 74°; N1-C2-C3-C4 60°; C2-C3-C4-C5 80°; C3-C4-C5-O6 -14°; C3-C4-N7-O8 -15°,1.24
5,H10-N1-C2-C3 -53°; N1-C2-C3-C4 -57°; C2-C3-C4-C5 -177°; C3-C4-C5-O6 -74°; C3-C4-N7-O8 107°,1.88